Computed conformers (gas phase, atoms numbered as in the SMILES, hydrogens last, from a machine-learned potential, ±0.4 kJ/mol)

C=C[C@H]1NCC[C@@]1(C(C)=O)C(=O)Nc1nc(C(=O)O)no1

conformer: shape | ΔE (kJ/mol)
- 1: C1-C2-C3-N4 140°; C6-C7-C8-C9 66°; C6-C7-C11-O12 -123°; C7-C11-N13-C14 175°; C11-N13-C14-N15 -164°; hydrogen bond N13-H···N4 1.97 Å | 0.0
- 2: C1-C2-C3-N4 136°; C6-C7-C8-C9 -35°; C6-C7-C11-O12 37°; C7-C11-N13-C14 -174°; C11-N13-C14-N15 -176°; hydrogen bond N13-H···O10 1.78 Å | 0.8
- 3: C1-C2-C3-N4 -4°; C6-C7-C8-C9 -175°; C6-C7-C11-O12 -115°; C7-C11-N13-C14 174°; C11-N13-C14-N15 -168°; hydrogen bond N13-H···N4 2.00 Å; hydrogen bond O19-H···N15 2.10 Å | 0.8
- 4: C1-C2-C3-N4 135°; C6-C7-C8-C9 -35°; C6-C7-C11-O12 36°; C7-C11-N13-C14 -174°; C11-N13-C14-N15 -179°; hydrogen bond N13-H···O10 1.78 Å | 3.2
- 5: C1-C2-C3-N4 3°; C6-C7-C8-C9 9°; C6-C7-C11-O12 2°; C7-C11-N13-C14 -179°; C11-N13-C14-N15 -173°; hydrogen bond N13-H···O10 1.95 Å | 7.3

C=C[C@H]1NCC[C@H]1NC(=O)c1ccc2cc(C(N)=O)ccc2c1

- 1: C1-C2-C3-N4 -1°; C6-C7-N8-C9 -81°; C7-N8-C9-O10 -1°; N8-C9-C11-C12 -157°; C15-C16-C17-N18 -21° | 0.0
- 2: C1-C2-C3-N4 -7°; C6-C7-N8-C9 -156°; C7-N8-C9-O10 11°; N8-C9-C11-C12 157°; C15-C16-C17-N18 -21° | 0.3
- 3: C1-C2-C3-N4 -1°; C6-C7-N8-C9 -77°; C7-N8-C9-O10 -3°; N8-C9-C11-C12 18°; C15-C16-C17-N18 -162° | 1.8
- 4: C1-C2-C3-N4 127°; C6-C7-N8-C9 -93°; C7-N8-C9-O10 -6°; N8-C9-C11-C12 158°; C15-C16-C17-N18 21° | 3.8
- 5: C1-C2-C3-N4 126°; C6-C7-N8-C9 -101°; C7-N8-C9-O10 -3°; N8-C9-C11-C12 -18°; C15-C16-C17-N18 -22° | 5.1

C=C[C@H]1NCC[C@H]2CCCNCC[C@H]2[C@H]1NC(C)=O

- 1: C1-C2-C3-N4 117°; C14-C15-N16-C17 -106°; C15-N16-C17-C18 -172° | 0.0
- 2: C1-C2-C3-N4 116°; C14-C15-N16-C17 -107°; C15-N16-C17-C18 -175° | 5.7
- 3: C1-C2-C3-N4 118°; C14-C15-N16-C17 -107°; C15-N16-C17-C18 -173° | 10.2
- 4: C1-C2-C3-N4 -12°; C14-C15-N16-C17 -114°; C15-N16-C17-C18 -167° | 10.7